## Computed electron affinities of radicals (isolated molecules, 298.15 K, from a machine-learned potential, ±0.019 eV)

{"radical": "CS[C]1COC1=O", "anion": "CS[C-]1COC1=O", "electron_affinity_ev": 1.999}